Proton affinities (computed, isolated molecules, 298.15 K, from a machine-learned potential, ±2 kJ/mol)

**O=C1OCC1[SiH3]**

ion formed,atom,proton affinity (kJ/mol)
[OH+]=C1OCC1[SiH3],O,809

**O=C1OCC1c1ccc(C(F)(F)F)cc1**

ion formed,atom,proton affinity (kJ/mol)
[OH+]=C1OCC1c1ccc(C(F)(F)F)cc1,O,792

**O=C1OCC1c1ccc(Cl)cc1**

ion formed,atom,proton affinity (kJ/mol)
[OH+]=C1OCC1c1ccc(Cl)cc1,O,802

**O=C1OCC1c1ccc([N+](=O)[O-])cc1**

ion formed,atom,proton affinity (kJ/mol)
O=[N+]([O-])c1ccc(C2COC2=[OH+])cc1,O,782

**O=C1OCC1c1ccco1**

ion formed,atom,proton affinity (kJ/mol)
[OH+]=C1OCC1c1ccco1,O,807

**O=C1OCC1c1cccs1**

ion formed,atom,proton affinity (kJ/mol)
[OH+]=C1OCC1c1cccs1,O,805

**O=C1OCC1c1ccncc1**

ion formed,atom,proton affinity (kJ/mol)
O=C1OCC1c1cc[nH+]cc1,N,923
[OH+]=C1OCC1c1ccncc1,O,790

**O=CC1COC1=O**

ion formed,atom,proton affinity (kJ/mol)
O=CC1COC1=[OH+],O,771
O=C1OCC1C=[OH+],O,745

**C#CC1COC(=O)C1C(N)=O**

ion formed,atom,proton affinity (kJ/mol)
C#CC1COC(=O)C1C(N)=[OH+],O,881

**C#CC1COC(=O)C1C1CO1**

ion formed,atom,proton affinity (kJ/mol)
C#CC1COC(=[OH+])C1C1CO1,O,854
C#CC1C[OH+]C(=O)C1C1CO1,O,763

**C#CC1COC(=O)C1C=C**

ion formed,atom,proton affinity (kJ/mol)
C#CC1COC(=[OH+])C1C=C,O,834

**C#CC1COC(=O)C1CC(C)=O**

ion formed,atom,proton affinity (kJ/mol)
C#CC1COC(=[OH+])C1CC(C)=O,O,889